# Bonds broken and formed (calculated, isolated molecules, 298.15 K, bond dissociation enthalpies in kcal/mol, ±0.6 kcal/mol)

O=C(NC1CCCCC1)c1cccnc1 + chloromethane (CCl) -> methane (C) + O=C(NC1CCCCC1)c1cccnc1Cl: ΔH -5.0 kcal/mol
  broken: H-C in O=C(NC1CCCCC1)c1cccnc1 104.4, C-Cl in chloromethane (CCl) 83.6
  formed: H-C in methane (C) 104.7, C-Cl in O=C(NC1CCCCC1)c1cccnc1Cl 88.3